# Tautomeric equilibria (calculated, gas phase, 298.15 K, machine-learned potential, ±0.016 eV)

tautomer A	tautomer B	ΔH (A to B) (eV)	ΔG (A to B) (eV)	B at equilibrium (%)
N#CCC(=O)CF	N#CCC(O)=CF	0.318	0.350	<1
N#CCC(=O)CF	N#CC=C(O)CF	0.088	0.122	<1
N#CCC(=O)CS	N#CC=C(O)CS	0.159	0.171	<1
N#CCC(=O)CS	N#CCC(O)=CS	0.266	0.280	<1
N#CCC(=O)CS	N#CCC(O)C=S	0.491	0.518	<1
NC(=O)CC(=O)CS	NC(=O)CC(O)C=S	0.536	0.565	<1
NC(=O)CC(=O)CS	NC(=O)CC(O)=CS	0.264	0.274	<1
NC(=O)CC(=O)CS	NC(=O)C=C(O)CS	-0.060	-0.047	86
NC(=O)CC(=O)CS	NC(O)=CC(=O)CS	0.199	0.211	<1
NCC(=O)CC=O	N=CC(O)C=CO	0.674	0.715	<1
NCC(=O)CC=O	NC=C(O)CC=O	0.213	0.240	<1
NCC(=O)CC=O	NCC(O)=CC=O	-0.092	-0.048	87
NCC(=O)CC=O	NCC(=O)C=CO	-0.202	-0.176	>99
NCC(=O)CON=O	N=CC(O)CON=O	0.212	0.256	<1
NCC(=O)CON=O	NC=C(O)CON=O	0.230	0.266	<1
NCC(=O)CON=O	NCC(O)=CON=O	0.346	0.367	<1
NCC(=O)C[N+](=O)[O-]	NCC(O)=C[N+](=O)[O-]	-0.022	0.017	34
NCC(=O)C[N+](=O)[O-]	NCC(=O)C=[N+]([O-])O	0.140	0.165	<1
NCC(=O)C[N+](=O)[O-]	N=CC(O)C[N+](=O)[O-]	0.179	0.194	<1
NCC(=O)C[N+](=O)[O-]	NCC(O)=C=[N+]([O-])O	1.918	1.900	<1
NCCC(=O)CC=O	NCCC(O)=CC=O	-0.138	-0.111	99
NCCC(=O)CC=O	NCC=C(O)CC=O	0.257	0.254	<1
NCCC(=O)CC=O	NCCC(=O)C=CO	-0.193	-0.158	>99
NCCC(=O)CC=O	NCC=C(O)C=CO	0.291	0.340	<1
NCCC(=O)CCN	NCC=C(O)CCN	0.362	0.359	<1
NCCC(=O)CN	NCC=C(O)CN	0.332	0.380	<1
NCCC(=O)CN	NC=C(O)CCN	0.240	0.298	<1
NCCC(=O)CN	N=CC(O)CCN	0.357	0.396	<1
O=C(CCO)CCCO	OCC=C(O)CCCO	0.460	0.492	<1
O=C(CCO)CCCO	OCCC=C(O)CCO	0.381	0.413	<1
O=C(CCO)CCCl	OCCC(O)=CCCl	0.458	0.480	<1
O=C(CCO)CCCl	OCC=C(O)CCCl	0.400	0.427	<1
O=C(CCl)CC1CC1	OC(=CC1CC1)CCl	0.307	0.310	<1
O=C(CCl)CC1CC1	OC(=CCl)CC1CC1	0.256	0.272	<1